Vibrations, calculated (gas phase, harmonic)

**C=C/C=C(\C(=O)CC(=O)O)c1ccccc1, C13H12O3**

Frequencies (harmonic, cm-1): 25, 37, 54, 68, 84, 94, 137, 166, 214, 244, 265, 324, 336, 391, 412, 421, 435, 484, 557, 573, 625, 658, 668, 678, 699, 714, 777, 830, 839, 862, 892, 928, 940, 951, 953, 970, 982, 992, 1009, 1018, 1026, 1052, 1102, 1118, 1175, 1196, 1202, 1211, 1264, 1285, 1307, 1324, 1332, 1355, 1384, 1434, 1452, 1459, 1482, 1531, 1617, 1627, 1651, 1667, 1712, 1837, 3050, 3136, 3143, 3148, 3168, 3182, 3192, 3201, 3212, 3215, 3248, 3494
Zero-point energy: 577.2 kJ/mol
Entropy at 298.15 K (vibrations below 60 cm^-1 counted as 60): 515.3 J/(mol K)
Rotational constants (GHz): 0.578, 0.394, 0.265

**CCN[C@]1(C#N)C[C@H]1S, C6H10N2S**

Frequencies (harmonic, cm-1): 67, 84, 114, 117, 173, 215, 254, 268, 301, 333, 417, 431, 570, 610, 684, 736, 767, 825, 882, 899, 954, 959, 1024, 1053, 1087, 1095, 1129, 1157, 1196, 1253, 1294, 1308, 1359, 1394, 1424, 1468, 1488, 1506, 1509, 1532, 2277, 2694, 2994, 3042, 3064, 3118, 3134, 3156, 3185, 3258, 3513
Zero-point energy: 403.0 kJ/mol
Entropy at 298.15 K (vibrations below 60 cm^-1 counted as 60): 419.5 J/(mol K)
Rotational constants (GHz): 2.061, 0.852, 0.759

**Fc1ccc(CC[C@H](Br)Oc2ccccc2)cc1, C15H14BrFO**

Frequencies (harmonic, cm-1): 16, 31, 35, 49, 62, 113, 131, 143, 204, 226, 291, 302, 329, 392, 418, 420, 422, 428, 468, 484, 516, 556, 611, 622, 645, 683, 702, 722, 736, 764, 815, 833, 834, 841, 846, 880, 906, 959, 975, 979, 979, 995, 999, 1018, 1034, 1047, 1079, 1104, 1116, 1143, 1171, 1177, 1192, 1200, 1215, 1235, 1261, 1265, 1290, 1319, 1329, 1334, 1358, 1365, 1369, 1419, 1449, 1479, 1492, 1496, 1532, 1553, 1641, 1642, 1651, 1659, 3055, 3062, 3101, 3108, 3122, 3174, 3179, 3187, 3194, 3205, 3214, 3215, 3215, 3221
Zero-point energy: 665.4 kJ/mol
Entropy at 298.15 K (vibrations below 60 cm^-1 counted as 60): 541.3 J/(mol K)
Rotational constants (GHz): 0.366, 0.235, 0.173

**C#CCOC(=O)/C=C\Cl, C6H5ClO2**

Frequencies (harmonic, cm-1): 24, 62, 90, 150, 154, 265, 314, 322, 358, 485, 555, 647, 686, 696, 734, 822, 826, 959, 967, 1002, 1020, 1050, 1196, 1252, 1268, 1384, 1413, 1501, 1664, 1788, 2192, 3072, 3116, 3203, 3221, 3464
Zero-point energy: 250.8 kJ/mol
Entropy at 298.15 K (vibrations below 60 cm^-1 counted as 60): 407.0 J/(mol K)
Rotational constants (GHz): 6.325, 0.514, 0.477

**C=Cc1nccc(O[C@H](n2cncn2)[N+](=O)[O-])c1N, C10H10N6O3**

Frequencies (harmonic, cm-1): 15, 28, 37, 47, 64, 87, 99, 124, 192, 203, 228, 261, 265, 311, 324, 332, 375, 408, 491, 514, 524, 546, 579, 622, 644, 649, 683, 690, 707, 738, 803, 807, 826, 864, 867, 882, 918, 929, 958, 962, 963, 973, 1012, 1030, 1047, 1131, 1139, 1162, 1184, 1230, 1239, 1248, 1296, 1316, 1317, 1325, 1338, 1342, 1387, 1405, 1414, 1440, 1463, 1482, 1518, 1552, 1612, 1640, 1642, 1665, 1682, 3141, 3159, 3177, 3183, 3211, 3260, 3277, 3283, 3572, 3674
Zero-point energy: 560.7 kJ/mol
Entropy at 298.15 K (vibrations below 60 cm^-1 counted as 60): 551.7 J/(mol K)
Rotational constants (GHz): 0.701, 0.234, 0.201

**CCC/C=C/C(=O)CCN, C8H15NO**

Frequencies (harmonic, cm-1): 30, 51, 69, 86, 123, 150, 175, 246, 259, 275, 297, 318, 398, 438, 495, 554, 679, 749, 808, 848, 874, 900, 906, 920, 963, 1004, 1028, 1062, 1069, 1097, 1123, 1125, 1171, 1205, 1227, 1255, 1290, 1322, 1329, 1345, 1355, 1391, 1407, 1418, 1432, 1447, 1486, 1501, 1508, 1508, 1516, 1656, 1688, 1751, 3005, 3018, 3027, 3036, 3038, 3062, 3072, 3082, 3084, 3111, 3120, 3148, 3160, 3509, 3594
Zero-point energy: 582.5 kJ/mol
Entropy at 298.15 K (vibrations below 60 cm^-1 counted as 60): 458.4 J/(mol K)
Rotational constants (GHz): 4.449, 0.395, 0.388